**Enthalpies of homolysis, calculated (gas phase, 298.15 K, ±0.02 eV)**

C=CCC1C=CCC1

bond: radicals formed | enthalpy of homolysis (eV)
- C-C: [CH]=C + [CH2]C1C=CCC1 | 4.369
- C-C: [CH2]C=C + [CH]1C=CCC1 | 2.571
- C-H: [CH]=CCC1C=CCC1 + [H] | 4.819
- C-H: C=[C]CC1C=CCC1 + [H] | 4.669
- C-H: C=C[CH]C1C=CCC1 + [H] | 3.712
- C-H: C=CC[C]1C=CCC1 + [H] | 3.589
- C-H: C=CCC1[C]=CCC1 + [H] | 4.940
- C-H: C=CCC1C=[C]CC1 + [H] | 4.923
- C-H: C=CCC1C=C[CH]C1 + [H] | 3.658
- C-H: C=CCC1[CH]CC=C1 + [H] | 4.212

C#Cc1nn[nH]n1

- C-C: [C]#C + [c]1nn[nH]n1 | 6.311
- C-H: [C]#Cc1nn[nH]n1 + [H] | 5.833
- N-H: C#CC1=N[N]N=N1 + [H] | 4.642

NC1CCC(CO)C1

- C-N: [NH2] + OCC1C[CH]CC1 | 3.787
- C-C: NC1C[CH]CC1 + [CH2]O | 3.768
- C-O: [CH2]C1CCC(N)C1 + [OH] | 4.237
- N-H: [NH]C1CCC(CO)C1 + [H] | 4.398
- C-H: N[C]1CCC(CO)C1 + [H] | 4.068
- C-H: NC1[CH]CC(CO)C1 + [H] | 4.241
- C-H: NC1C[CH]C(CO)C1 + [H] | 4.221
- C-H: NC1CC[C](CO)C1 + [H] | 4.217
- C-H: NC1CCC([CH]O)C1 + [H] | 4.029
- O-H: NC1CCC(C[O])C1 + [H] | 4.641
- C-H: NC1[CH]C(CO)CC1 + [H] | 4.293

C1CC(C2CO2)=NN1

- C-C: [C]1=NNCC1 + [CH]1CO1 | 4.727
- C-H: [CH]1CC(C2CO2)=NN1 + [H] | 3.895
- C-H: [CH]1CNN=C1C1CO1 + [H] | 3.496
- C-H: C1CC([C]2CO2)=NN1 + [H] | 3.992
- C-H: [CH]1OC1C1=NNCC1 + [H] | 4.509
- N-H: C1CC(C2CO2)=N[N]1 + [H] | 3.653

C#CC1CNC1=O

- C-C: [C]#C + O=C1[CH]CN1 | 5.380
- C-H: [C]#CC1CNC1=O + [H] | 5.792
- C-H: C#C[C]1CNC1=O + [H] | 3.858
- C-H: C#CC1[CH]NC1=O + [H] | 4.281
- N-H: C#CC1C[N]C1=O + [H] | 4.712

C=CCCC(C)[N+](=O)[O-]

- C-C: [CH]=C + [CH2]CC(C)[N+](=O)[O-] | 4.389
- C-C: [CH2]C=C + [CH2]C(C)[N+](=O)[O-] | 3.342
- C-C: [CH2]CC=C + C[CH][N+](=O)[O-] | 3.808
- C-C: C=CCC[CH][N+](=O)[O-] + [CH3] | 3.841
- C-H: [CH]=CCCC(C)[N+](=O)[O-] + [H] | 4.838
- C-H: C=[C]CCC(C)[N+](=O)[O-] + [H] | 4.678
- C-H: C=C[CH]CC(C)[N+](=O)[O-] + [H] | 3.745
- C-H: C=CC[CH]C(C)[N+](=O)[O-] + [H] | 4.333
- C-H: C=CCC[C](C)[N+](=O)[O-] + [H] | 4.075
- C-H: [CH2]C(CCC=C)[N+](=O)[O-] + [H] | 4.468
- C-N: C=CCC[CH]C + O=[N+][O-] | 2.757

C=Cc1ccc(O)cc1

- C-C: [CH]=C + Oc1cc[c]cc1 | 5.062
- C-O: C=Cc1cc[c]cc1 + [OH] | 4.842
- C-H: [CH]=Cc1ccc(O)cc1 + [H] | 4.808
- C-H: C=[C]c1ccc(O)cc1 + [H] | 4.488
- C-H: C=Cc1[c]cc(O)cc1 + [H] | 4.866
- C-H: C=Cc1c[c]c(O)cc1 + [H] | 4.970
- O-H: C=Cc1ccc([O])cc1 + [H] | 3.648

CP(C)C(Cl)Cl

- C-P: [CH3] + C[P]C(Cl)Cl | 3.258
- C-P: C[P]C + Cl[CH]Cl | 3.000
- C-Cl: CP(C)[CH]Cl + [Cl] | 3.268
- C-H: [CH2]P(C)C(Cl)Cl + [H] | 4.283
- C-H: CP(C)[C](Cl)Cl + [H] | 3.950